**Calculated enthalpies of isomers (gas phase, 298.15 K, machine-learned potential, ±4 kJ/mol)**

**C17H20N2O4S**

| isomer | ΔH relative to the lowest isomer listed (kJ/mol) |
| --- | --- |
| O=C(Oc1cc(C[C@H]2CCCN2CCO)ccc1O)c1ccns1 | 0 |
| COC(=O)[C@]12CC[C@H](C#Cc3cnccn3)C[C@@]1(S(C)(=O)=O)CC2 | 193 |
| COCSc1oc(N[C@H](C)O)cc1/C=C\c1ccccc1/C=N/O | 256 |
| C#Cc1conc1C(=O)N[C@]12CC[C@H](C(=O)OC)CC[C@@]1(SC)C2 | 276 |

**C12H14F2N8S**

| isomer | ΔH relative to the lowest isomer listed (kJ/mol) |
| --- | --- |
| Cc1cnn(CN(c2ncc[nH]2)[C@H](c2nnc(C)s2)C(F)F)n1 | 0 |
| CN(C)c1cc([C@H](Nc2nnc3snnc3c2N)C(F)F)c[nH]1 | 78 |

**C12H19NO**

| isomer | ΔH relative to the lowest isomer listed (kJ/mol) |
| --- | --- |
| NC[C@H](CCCO)Cc1ccccc1 | 0 |
| CNCOc1cc(C)cc(C(C)C)c1 | 13 |
| C=C[C@]1(C=O)CC[C@H]2CCCN[C@@H]2C1 | 39 |
| C#C[C@H]1CC[C@H]2[C@H](C1)NCC[C@@H]2OC | 170 |